# Vibrations, calculated (isolated molecules, harmonic)

## C=C[C@@H](O/C=C/c1ccco1)C(=C)C, C12H14O2

Harmonic vibrations (cm^-1): 40, 42, 70, 83, 93, 124, 161, 189, 208, 219, 254, 296, 363, 383, 429, 474, 506, 584, 604, 610, 658, 682, 729, 737, 794, 818, 832, 851, 872, 899, 917, 946, 950, 956, 961, 987, 1011, 1025, 1030, 1042, 1075, 1102, 1136, 1184, 1199, 1256, 1294, 1301, 1313, 1320, 1321, 1358, 1368, 1413, 1426, 1447, 1453, 1485, 1498, 1540, 1611, 1691, 1704, 1710, 3007, 3038, 3103, 3134, 3136, 3159, 3174, 3214, 3225, 3228, 3257, 3257, 3268, 3293
Zero-point energy: 144.6 kcal/mol
Entropy at 298.15 K (vibrations below 60 cm^-1 counted as 60): 497.2 J/(mol K)
Rotational constants (GHz): 1.511, 0.326, 0.295

## C=C[C@@H](O/C=C\c1ccco1)C(=C)C, C12H14O2

Harmonic vibrations (cm^-1): 22, 48, 53, 73, 91, 99, 177, 182, 207, 213, 273, 305, 342, 393, 474, 494, 556, 582, 608, 620, 659, 687, 735, 742, 762, 804, 821, 851, 879, 900, 919, 925, 948, 952, 968, 999, 1015, 1030, 1036, 1045, 1077, 1104, 1117, 1157, 1172, 1230, 1260, 1281, 1297, 1319, 1320, 1355, 1406, 1415, 1448, 1451, 1456, 1484, 1500, 1537, 1617, 1693, 1704, 1707, 2999, 3035, 3099, 3133, 3140, 3157, 3170, 3171, 3219, 3229, 3254, 3261, 3285, 3292
Zero-point energy: 144.4 kcal/mol
Entropy at 298.15 K (vibrations below 60 cm^-1 counted as 60): 498.8 J/(mol K)
Rotational constants (GHz): 1.249, 0.389, 0.353

## C=C[C@@H](O/C=C/c1ccco1)C(C)=O, C11H12O3

Harmonic vibrations (cm^-1): 42, 45, 62, 84, 98, 123, 135, 168, 205, 226, 253, 296, 366, 422, 430, 506, 540, 588, 603, 613, 663, 681, 739, 800, 816, 829, 838, 875, 899, 950, 955, 961, 968, 984, 1016, 1024, 1031, 1059, 1101, 1143, 1184, 1200, 1244, 1264, 1284, 1299, 1318, 1322, 1358, 1364, 1396, 1427, 1448, 1470, 1480, 1539, 1611, 1690, 1709, 1776, 3041, 3051, 3124, 3162, 3168, 3180, 3207, 3222, 3258, 3258, 3269, 3294
Zero-point energy: 129.7 kcal/mol
Entropy at 298.15 K (vibrations below 60 cm^-1 counted as 60): 496.2 J/(mol K)
Rotational constants (GHz): 1.547, 0.327, 0.296

## C=C[C@@H](O/C=C\c1ccco1)C(C)=O, C11H12O3

Harmonic vibrations (cm^-1): 23, 42, 54, 66, 101, 102, 160, 183, 209, 213, 273, 308, 343, 456, 496, 510, 556, 587, 608, 630, 660, 685, 745, 762, 802, 823, 826, 881, 900, 920, 949, 954, 962, 1009, 1018, 1025, 1031, 1056, 1104, 1116, 1169, 1180, 1231, 1254, 1262, 1269, 1282, 1316, 1357, 1397, 1407, 1446, 1451, 1466, 1478, 1536, 1616, 1691, 1706, 1778, 3029, 3047, 3117, 3161, 3168, 3170, 3184, 3220, 3257, 3262, 3284, 3293
Zero-point energy: 129.6 kcal/mol
Entropy at 298.15 K (vibrations below 60 cm^-1 counted as 60): 495.9 J/(mol K)
Rotational constants (GHz): 1.310, 0.374, 0.347

## C=C[C@@H](O/C=C/c1ccco1)C(F)F, C10H10F2O2

Harmonic vibrations (cm^-1): 39, 46, 62, 90, 95, 116, 158, 196, 216, 242, 302, 359, 393, 451, 469, 571, 583, 603, 629, 680, 739, 780, 796, 813, 833, 874, 899, 911, 949, 953, 958, 986, 1013, 1030, 1055, 1100, 1113, 1138, 1183, 1191, 1210, 1256, 1296, 1316, 1316, 1343, 1355, 1361, 1404, 1426, 1430, 1455, 1540, 1611, 1698, 1712, 3019, 3113, 3160, 3180, 3212, 3225, 3255, 3258, 3269, 3294
Zero-point energy: 114.8 kcal/mol
Entropy at 298.15 K (vibrations below 60 cm^-1 counted as 60): 486.1 J/(mol K)
Rotational constants (GHz): 1.887, 0.266, 0.261

## C=C[C@@H](O/C=C\c1ccco1)[Si](C)(C)C, C12H18O2Si

Harmonic vibrations (cm^-1): 15, 39, 44, 53, 84, 100, 114, 134, 152, 164, 167, 185, 205, 207, 212, 238, 249, 300, 326, 358, 491, 556, 587, 608, 638, 654, 681, 683, 701, 705, 729, 737, 752, 765, 791, 815, 819, 867, 868, 877, 887, 901, 915, 934, 936, 963, 1013, 1023, 1029, 1081, 1112, 1144, 1170, 1195, 1229, 1258, 1279, 1289, 1289, 1296, 1315, 1344, 1404, 1447, 1449, 1455, 1460, 1462, 1466, 1471, 1478, 1538, 1616, 1680, 1701, 2978, 3027, 3028, 3031, 3108, 3110, 3114, 3114, 3117, 3120, 3146, 3158, 3180, 3221, 3248, 3259, 3284, 3292
Zero-point energy: 169.3 kcal/mol
Entropy at 298.15 K (vibrations below 60 cm^-1 counted as 60): 575.3 J/(mol K)
Rotational constants (GHz): 0.925, 0.288, 0.254